**Computed conformers (gas phase, atoms numbered as in the SMILES, hydrogens last, ±0.004 eV)**

**C=C(C)C/C(=N/C)c1ccc(OC)cc1**

{"conformer": "1", "shape": "C1-C2-C4-C5 116°; C2-C4-C5-N6 116°; C4-C5-C8-C9 121°; C10-C11-O12-C13 -179°", "energy_above_the_lowest_ev": 0.000}
{"conformer": "2", "shape": "C1-C2-C4-C5 110°; C2-C4-C5-N6 108°; C4-C5-C8-C9 -61°; C10-C11-O12-C13 180°", "energy_above_the_lowest_ev": 0.002}
{"conformer": "3", "shape": "C1-C2-C4-C5 108°; C2-C4-C5-N6 106°; C4-C5-C8-C9 116°; C10-C11-O12-C13 179°", "energy_above_the_lowest_ev": 0.004}
{"conformer": "4", "shape": "C1-C2-C4-C5 111°; C2-C4-C5-N6 109°; C4-C5-C8-C9 90°; C10-C11-O12-C13 -1°", "energy_above_the_lowest_ev": 0.021}
{"conformer": "5", "shape": "C1-C2-C4-C5 117°; C2-C4-C5-N6 105°; C4-C5-C8-C9 70°; C10-C11-O12-C13 179°", "energy_above_the_lowest_ev": 0.024}

**C=C(C)C/C(=N\C)c1ccc(OC)cc1**

{"conformer": "1", "shape": "C1-C2-C4-C5 -2°; C2-C4-C5-N6 90°; C4-C5-C8-C9 -164°; C10-C11-O12-C13 -179°", "energy_above_the_lowest_ev": 0.000}
{"conformer": "2", "shape": "C1-C2-C4-C5 -3°; C2-C4-C5-N6 90°; C4-C5-C8-C9 17°; C10-C11-O12-C13 -179°", "energy_above_the_lowest_ev": 0.003}